**Calculated bond strengths (isolated molecules, 298.15 K, ±0.5 kcal/mol)**

C=CC(N)C(=O)NCCO

bond: radicals formed; bond dissociation enthalpy (kcal/mol)
N-H: C=CC(N)C(=O)[N]CCO + hydrogen atom ([H]); 110.8
C-H: [CH]=CC(N)C(=O)NCCO + hydrogen atom ([H]); 110.5
C-H: C=[C]C(N)C(=O)NCCO + hydrogen atom ([H]); 110.2
O-H: C=CC(N)C(=O)NCC[O] + hydrogen atom ([H]); 107.1
C-N: C=CC(N)C([NH])=O + [CH2]CO; 101.3
N-H: C=CC([NH])C(=O)NCCO + hydrogen atom ([H]); 101.1
C-N: C=CC(N)[C]=O + [NH]CCO; 98.7
C-O: [CH2]CNC(=O)C(N)C=C + hydroxyl radical ([OH]); 96.8
C-H: C=CC(N)C(=O)N[CH]CO + hydrogen atom ([H]); 95.0
C-H: C=CC(N)C(=O)NC[CH]O + hydrogen atom ([H]); 92.5
C-C: vinyl radical ([CH]=C) + N[CH]C(=O)NCCO; 88.0
C-C: [CH2]NC(=O)C(N)C=C + [CH2]O; 82.0
C-H: C=C[C](N)C(=O)NCCO + hydrogen atom ([H]); 75.5
C-N: C=C[CH]C(=O)NCCO + amino radical ([NH2]); 71.0
C-C: C=C[CH]N + O=[C]NCCO; 68.5

N#CC1CC(C(N)=O)CCC1=O

N-H: N#CC1CC(C([NH])=O)CCC1=O + hydrogen atom ([H]); 113.0
C-C: [C]#N + NC(=O)C1C[CH]C(=O)CC1; 111.7
C-H: N#CC1[CH]C(C(N)=O)CCC1=O + hydrogen atom ([H]); 100.6
C-N: N#CC1CC([C]=O)CCC1=O + amino radical ([NH2]); 99.9
C-H: N#CC1CC(C(N)=O)[CH]CC1=O + hydrogen atom ([H]); 99.3
C-H: N#CC1C[C](C(N)=O)CCC1=O + hydrogen atom ([H]); 94.0
C-H: N#CC1CC(C(N)=O)C[CH]C1=O + hydrogen atom ([H]); 91.2
C-H: N#C[C]1CC(C(N)=O)CCC1=O + hydrogen atom ([H]); 87.3
C-C: N#CC1C[CH]CCC1=O + N[C]=O; 86.6

Clc1nc(-c2ccccc2)c[nH]1

C-C: Clc1n[c]c[nH]1 + phenyl radical ([c]1ccccc1); 125.3
C-H: Clc1nc(-c2ccccc2)[c][nH]1 + hydrogen atom ([H]); 120.1
C-H: Clc1nc(-c2[c]cccc2)c[nH]1 + hydrogen atom ([H]); 114.4
C-H: Clc1nc(-c2cc[c]cc2)c[nH]1 + hydrogen atom ([H]); 113.0
C-H: Clc1nc(-c2c[c]ccc2)c[nH]1 + hydrogen atom ([H]); 112.6
C-Cl: chlorine atom ([Cl]) + [c]1nc(-c2ccccc2)c[nH]1; 99.0
N-H: ClC1=NC(c2ccccc2)=C[N]1 + hydrogen atom ([H]); 86.9

CCC1CCCCC1C(C)=O

C-H: [CH2]CC1CCCCC1C(C)=O + hydrogen atom ([H]); 100.9
C-H: CCC1CCC[CH]C1C(C)=O + hydrogen atom ([H]); 99.7
C-H: CCC1C[CH]CCC1C(C)=O + hydrogen atom ([H]); 99.1
C-H: CCC1CC[CH]CC1C(C)=O + hydrogen atom ([H]); 99.1
C-H: CCC1[CH]CCCC1C(C)=O + hydrogen atom ([H]); 98.7
C-H: C[CH]C1CCCCC1C(C)=O + hydrogen atom ([H]); 98.4
C-H: CC[C]1CCCCC1C(C)=O + hydrogen atom ([H]); 98.2
C-H: [CH2]C(=O)C1CCCCC1CC + hydrogen atom ([H]); 96.1
C-H: CCC1CCCC[C]1C(C)=O + hydrogen atom ([H]); 89.7
C-C: methyl radical ([CH3]) + [CH2]C1CCCCC1C(C)=O; 89.2
C-C: ethyl radical ([CH2]C) + CC(=O)C1[CH]CCCC1; 87.8
C-C: CCC1CCCCC1[C]=O + methyl radical ([CH3]); 83.7
C-C: CCC1[CH]CCCC1 + acetyl radical (C[C]=O); 82.3